Distorted molecules, computed positions (Å) and forces (eV/Å, ±0.009). Atoms in the order of the SMILES, hydrogens last

COc1ccc(C2=C[C@@H](C(F)F)C2)cc1

Energy above the relaxed shape: 2.866 eV

atom,x (Å),y (Å),z (Å),Fx (eV/Å),Fy (eV/Å),Fz (eV/Å)
C1,2.107,-4.402,-1.330,0.179,-0.075,0.134
O2,1.154,-3.560,-1.951,0.286,0.117,0.625
C3,0.769,-2.452,-1.269,-3.590,-0.581,-6.875
C4,1.034,-1.912,-0.162,10.282,-8.680,7.118
C5,0.785,-0.936,0.599,-3.181,6.241,2.107
C6,-0.157,-0.118,-0.024,-0.713,1.316,0.404
C7,-0.658,1.091,0.608,-0.155,0.079,-0.157
C8,-0.453,1.727,1.780,0.044,-0.029,0.019
C9,-1.432,2.837,1.472,-0.041,0.029,-0.002
C10,-0.826,4.200,1.322,0.013,-0.001,0.027
F11,-0.419,4.670,2.535,-0.003,-0.008,-0.024
F12,-1.751,5.080,0.850,0.002,-0.003,0.002
C13,-1.679,2.101,0.120,-0.012,0.035,0.035
C14,-0.627,-0.493,-1.289,-0.108,0.138,-0.012
C15,-0.172,-1.644,-1.907,-0.661,-0.132,-1.287
H16,2.280,-5.218,-2.023,-0.034,0.023,-0.030
H17,1.727,-4.799,-0.388,0.039,-0.001,-0.004
H18,3.044,-3.872,-1.150,-0.047,-0.053,0.012
H19,1.980,-2.705,0.502,-2.400,1.939,-1.783
H20,1.162,-0.665,1.575,0.222,-0.469,-0.186
H21,0.170,1.538,2.642,-0.008,0.003,-0.003
H22,-2.304,2.913,2.124,0.016,-0.004,-0.001
H23,0.032,4.218,0.650,-0.003,0.003,-0.001
H24,-1.401,2.671,-0.767,0.004,0.002,-0.007
H25,-2.693,1.723,-0.001,0.004,0.001,-0.002
H26,-1.359,0.126,-1.788,0.007,-0.002,0.006
H27,-0.533,-1.939,-2.882,-0.144,0.112,-0.115

O=C[SiH2]OCC(F)(F)F

Energy above the relaxed shape: 4.526 eV

atom,x (Å),y (Å),z (Å),Fx (eV/Å),Fy (eV/Å),Fz (eV/Å)
O1,-1.397,-2.546,-1.974,3.729,1.208,-0.318
C2,-0.420,-1.875,-1.513,-5.478,0.142,2.654
Si3,-1.130,-1.107,0.174,-1.356,-1.986,-0.129
O4,-0.050,-0.401,1.077,2.967,2.634,1.738
C5,0.370,1.017,1.113,-5.265,-1.054,-6.305
C6,1.319,1.343,-0.282,-13.097,5.750,10.225
F7,0.693,1.065,-1.262,-3.618,-2.792,-8.345
F8,2.225,0.697,-0.046,13.855,-6.330,0.561
F9,1.248,2.644,-0.180,2.916,3.269,-0.526
H10,0.546,-1.503,-1.790,0.871,-0.872,-1.795
H11,-2.284,-0.217,0.147,-0.235,0.491,-0.917
H12,-1.752,-2.210,1.012,0.653,0.110,-0.618
H13,0.843,1.293,1.946,1.996,0.512,3.333
H14,-0.630,1.645,0.978,2.062,-1.083,0.441